Heats of reaction, computed (isolated molecules, 298.15 K, ±0.03 eV)

{"reaction": "CNc1ccncn1 + chlorine (ClCl) → CNc1cc(Cl)ncn1 + hydrogen chloride (Cl)", "delta_h_ev": -1.360}
{"reaction": "CNc1ccncn1 + chlorine (ClCl) → ClCNc1ccncn1 + hydrogen chloride (Cl)", "delta_h_ev": -1.316}
{"reaction": "CNc1ccncn1 + nitric acid (O[N+](=O)[O-]) → CNc1ccnc([N+](=O)[O-])n1 + water (O)", "delta_h_ev": -1.162}
{"reaction": "CNc1ccncn1 + nitric acid (O[N+](=O)[O-]) → CNc1ncncc1[N+](=O)[O-] + water (O)", "delta_h_ev": -1.324}
{"reaction": "CNc1ccncn1 + chlorine (ClCl) → CNc1ncncc1Cl + hydrogen chloride (Cl)", "delta_h_ev": -1.275}